# Heats of reaction (calculated, isolated molecules, 298.15 K, ±0.04 eV)

reaction,reaction enthalpy (eV)
CC(C)(C)c1cc(Br)nc(C(=O)O)c1 + CO (methanol) -> COC(=O)c1cc(C(C)(C)C)cc(Br)n1 + O (water),-0.086
CC(C)(C)c1cc(Br)nc(C(=O)OCCl)c1 + Cl (hydrogen chloride) -> COC(=O)c1cc(C(C)(C)C)cc(Br)n1 + ClCl (chlorine),1.209
COC(=O)c1nc(Br)cc(C(C)(C)C)c1Cl + Cl (hydrogen chloride) -> COC(=O)c1cc(C(C)(C)C)cc(Br)n1 + ClCl (chlorine),0.858
COC(=O)c1nc(Br)cc(C(C)(C)C)c1[N+](=O)[O-] + O (water) -> COC(=O)c1cc(C(C)(C)C)cc(Br)n1 + O[N+](=O)[O-] (nitric acid),0.732
COC(=O)c1cc(C)cc(C#N)n1 + NC=O (formamide) -> COC(=O)c1cc(C(N)=O)cc(C#N)n1 + C (methane),-0.224
COC(=O)c1cc(C(N)=O)cc(C(N)=O)n1 -> COC(=O)c1cc(C(N)=O)cc(C#N)n1 + O (water),1.116
COC(=O)c1cc(C(N)=O)c(Cl)c(C#N)n1 + Cl (hydrogen chloride) -> COC(=O)c1cc(C(N)=O)cc(C#N)n1 + ClCl (chlorine),0.991
COC(=O)c1cc(C(N)=O)c([N+](=O)[O-])c(C#N)n1 + O (water) -> COC(=O)c1cc(C(N)=O)cc(C#N)n1 + O[N+](=O)[O-] (nitric acid),0.751